Calculated enthalpies of isomers (isolated molecules, 298.15 K, machine-learned potential, ±1 kJ/mol)

**C4H5BrN2**

isomer,ΔH relative to the lowest isomer listed (kJ/mol)
N#CC/N=C\CBr,13.9
N#CC/N=C/CBr,0.0

**C7H13F3N2O2**

isomer,ΔH relative to the lowest isomer listed (kJ/mol)
CO/C(CN(C)C)=N\COC(F)(F)F,14.2
CO/C(CN(C)C)=N/COC(F)(F)F,0.0

**C12H14O3**

isomer,ΔH relative to the lowest isomer listed (kJ/mol)
COC(=O)[C@H]1C[C@H](c2ccccc2)CO1,0.2
COC(=O)[C@H]1C[C@@H](c2ccccc2)CO1,0.0